Calculated positions (bohr), molecules relaxed and distorted. Atoms in the order of the SMILES, hydrogens last

# OCSSCc1ccc(Cl)cc1

0.2229 hartree higher:
21
positions
O 1.019 -4.477 3.819
C 2.797 -3.046 2.712
S 3.493 -3.991 -0.546
S -0.079 -4.812 -1.966
C -0.692 -2.101 -3.853
C -0.648 0.000 -2.007
C 1.241 1.954 -1.947
C 1.073 3.910 -0.206
C -0.828 4.232 1.242
Cl -0.840 6.501 3.620
C -2.751 2.737 1.714
C -2.872 0.910 -0.080
H -0.341 -4.730 3.287
H 2.033 -1.145 2.335
H 4.339 -2.520 3.557
H 0.477 -1.689 -5.026
H -2.734 -2.041 -4.546
H 2.836 1.919 -3.184
H 2.588 5.485 -0.326
H -4.589 2.655 2.827
H -4.608 -0.459 -0.336

Relaxed:
21
positions
O 1.002 -4.426 3.977
C 2.546 -2.858 2.535
S 3.377 -4.188 -0.552
S -0.105 -4.857 -2.023
C -0.882 -1.920 -3.682
C -0.901 0.335 -1.985
C 1.123 2.019 -1.983
C 1.197 4.035 -0.299
C -0.780 4.362 1.390
Cl -0.701 6.856 3.504
C -2.834 2.722 1.410
C -2.878 0.717 -0.281
H -0.546 -4.658 3.044
H 1.709 -1.000 2.236
H 4.345 -2.666 3.512
H 0.451 -1.690 -5.229
H -2.751 -2.296 -4.472
H 2.670 1.737 -3.287
H 2.771 5.336 -0.288
H -4.360 3.021 2.730
H -4.458 -0.581 -0.257

# NC/C=C/[C@@H]1C[C@H]1C(=O)O

Relaxed:
21
positions
N 5.856 2.095 -4.075
C 3.119 1.727 -4.214
C 2.210 0.443 -1.868
C 0.401 1.370 -0.378
C -0.580 0.133 1.930
C -0.291 -2.618 2.392
C -2.868 -1.599 1.690
C -4.767 -1.445 3.719
O -4.318 -1.056 5.920
O -7.138 -1.778 2.840
H 6.512 2.851 -5.703
H 6.275 3.327 -2.675
H 2.747 0.515 -5.843
H 2.042 3.473 -4.494
H 3.148 -1.313 -1.388
H -0.463 3.166 -0.869
H -0.649 1.295 3.612
H 0.635 -3.754 0.976
H -0.072 -3.224 4.325
H -3.567 -1.970 -0.186
H -8.236 -1.638 4.292

0.0334 hartree higher:
21
positions
N 5.905 2.112 -3.992
C 3.183 1.742 -4.204
C 2.145 0.502 -1.905
C 0.484 1.392 -0.466
C -0.599 0.143 1.953
C -0.237 -2.642 2.402
C -2.889 -1.531 1.668
C -4.825 -1.510 3.675
O -4.235 -1.048 6.005
O -7.201 -1.799 2.799
H 6.528 2.730 -5.771
H 6.209 3.416 -2.612
H 2.718 0.445 -5.751
H 2.027 3.514 -4.648
H 3.143 -1.210 -1.455
H -0.459 3.196 -0.893
H -0.803 1.217 3.654
H 0.645 -3.664 0.857
H -0.010 -3.190 4.326
H -3.734 -2.063 -0.161
H -8.157 -1.822 4.267